Geometry and vibrations of N#CCC(=N)CC(N)=O, C5H7N3O (calculated, gas phase, Å, at the energy minimum)

16
C5H7N3O
H -0.3858 2.1653 1.8853
C 0.9886 0.5990 0.3789
C 0.2665 -0.7232 0.3080
N -1.3851 -3.4246 -1.0809
O -0.2313 1.8693 -1.2437
C 0.0387 1.6981 -0.0695
C -0.7344 -2.4702 -1.1263
H -0.3657 -0.4865 -1.7206
H 1.0618 -1.4814 -1.5297
N -0.4895 2.4456 0.9289
H -0.6454 -2.1255 1.2012
H 1.3328 0.7472 1.3985
H 1.8367 0.6120 -0.3042
C 0.0828 -1.2642 -1.0998
H -1.2209 3.0913 0.6908
N -0.1498 -1.2521 1.3830

Vibrational wavenumbers, cm⁻¹: 27, 62, 68, 149, 169, 307, 340, 357, 430, 455, 479, 525, 587, 624, 759, 823, 843, 933, 963, 988, 1010, 1066, 1124, 1195, 1236, 1290, 1313, 1394, 1408, 1463, 1486, 1634, 1709, 1763, 2302, 3056, 3078, 3100, 3148, 3440, 3601, 3738
Zero-point energy: 325.6 kJ/mol
Entropy at 298.15 K (vibrations below 60 cm^-1 counted as 60): 404.9 J/(mol K)
Rotational constants (GHz): 3.324, 0.921, 0.821